# Calculated bond strengths (gas phase, 298.15 K, machine-learned potential, ±2 kJ/mol)

## CSCNC(=O)c1cccc(C)c1

bond: radicals formed | bond dissociation enthalpy (kJ/mol)
- C-H: CSCNC(=O)c1cc[c]c(C)c1 + hydrogen atom ([H]) | 472
- C-H: CSCNC(=O)c1c[c]cc(C)c1 + hydrogen atom ([H]) | 471
- C-H: CSCNC(=O)c1[c]ccc(C)c1 + hydrogen atom ([H]) | 464
- C-H: CSCNC(=O)c1[c]c(C)ccc1 + hydrogen atom ([H]) | 463
- N-H: CSC[N]C(=O)c1cccc(C)c1 + hydrogen atom ([H]) | 441
- C-C: CSCNC(=O)c1c[c]ccc1 + methyl radical ([CH3]) | 433
- C-C: CSCN[C]=O + Cc1c[c]ccc1 | 424
- C-N: CSC[NH] + Cc1cccc([C]=O)c1 | 403
- C-H: [CH2]SCNC(=O)c1cccc(C)c1 + hydrogen atom ([H]) | 395
- C-H: CS[CH]NC(=O)c1cccc(C)c1 + hydrogen atom ([H]) | 381
- C-H: [CH2]c1cccc(C(=O)NCSC)c1 + hydrogen atom ([H]) | 376
- C-N: [CH2]SC + Cc1cccc(C([NH])=O)c1 | 367
- C-S: methyl radical ([CH3]) + Cc1cccc(C(=O)NC[S])c1 | 314
- C-S: C[S] + [CH2]NC(=O)c1cccc(C)c1 | 281

## C#CC1CC(C(C)(C)C)CCC1CN

- C-H: [C]#CC1CC(C(C)(C)C)CCC1CN + hydrogen atom ([H]) | 555
- C-C: [C]#C + CC(C)(C)C1C[CH]C(CN)CC1 | 523
- C-H: C#CC1CC(C([CH2])(C)C)CCC1CN + hydrogen atom ([H]) | 425
- C-H: C#CC1[CH]C(C(C)(C)C)CCC1CN + hydrogen atom ([H]) | 417
- N-H: C#CC1CC(C(C)(C)C)CCC1C[NH] + hydrogen atom ([H]) | 415
- C-H: C#CC1CC(C(C)(C)C)C[CH]C1CN + hydrogen atom ([H]) | 415
- C-H: C#CC1CC(C(C)(C)C)CC[C]1CN + hydrogen atom ([H]) | 414
- C-H: C#CC1CC(C(C)(C)C)[CH]CC1CN + hydrogen atom ([H]) | 412
- C-H: C#CC1C[C](C(C)(C)C)CCC1CN + hydrogen atom ([H]) | 408
- C-H: C#CC1CC(C(C)(C)C)CCC1[CH]N + hydrogen atom ([H]) | 385
- C-H: C#C[C]1CC(C(C)(C)C)CCC1CN + hydrogen atom ([H]) | 364
- C-N: C#CC1CC(C(C)(C)C)CCC1[CH2] + amino radical ([NH2]) | 359
- C-C: C#CC1CC([C](C)C)CCC1CN + methyl radical ([CH3]) | 358
- C-C: C#CC1C[CH]CCC1CN + tert-butyl radical (C[C](C)C) | 351
- C-C: C#CC1[CH]CCC(C(C)(C)C)C1 + [CH2]N | 347

## N#CNC(=O)NCF

- C-N: [C]#N + [NH]C(=O)NCF | 490
- N-H: N#CNC(=O)[N]CF + hydrogen atom ([H]) | 461
- C-F: [CH2]NC(=O)NC#N + fluorine atom ([F]) | 459
- N-H: N#C[N]C(=O)NCF + hydrogen atom ([H]) | 427
- C-N: N#CNC([NH])=O + [CH2]F | 426
- C-N: N#CN[C]=O + [NH]CF | 420
- C-H: N#CNC(=O)N[CH]F + hydrogen atom ([H]) | 419
- C-N: N#C[NH] + O=[C]NCF | 356

## C=CC=C(C(=O)CF)N(C)C

- C-C: vinyl radical ([CH]=C) + [CH]=C(C(=O)CF)N(C)C | 492
- C-H: [CH]=CC=C(C(=O)CF)N(C)C + hydrogen atom ([H]) | 472
- C-F: [CH2]C(=O)C(=CC=C)N(C)C + fluorine atom ([F]) | 426
- C-H: C=C[C]=C(C(=O)CF)N(C)C + hydrogen atom ([H]) | 422
- C-H: C=[C]C=C(C(=O)CF)N(C)C + hydrogen atom ([H]) | 388
- C-N: C=CC=[C]C(=O)CF + C[N]C | 385
- C-H: [CH2]N(C)C(=CC=C)C(=O)CF + hydrogen atom ([H]) | 384
- C-H: C=CC=C(C(=O)[CH]F)N(C)C + hydrogen atom ([H]) | 375
- C-C: C=CC=[C]N(C)C + O=[C]CF | 366
- C-C: C=CC=C([C]=O)N(C)C + [CH2]F | 336
- C-N: C=CC=C([N]C)C(=O)CF + methyl radical ([CH3]) | 259